# Computed reaction energies (gas phase, 298.15 K, ±0.7 kcal/mol)

reaction: type, heat of reaction (kcal/mol), ΔG (kcal/mol), log10 K
OCc1cnc(F)nc1 ⇌ O=Cc1cnc(F)nc1 + [H][H] (hydrogen): loss of hydrogen from the alcohol, 15.8, 7.5, -5.5
OCc1cnc(F)nc1 + C (methane) ⇌ CO (methanol) + Cc1cnc(F)nc1: exchange of groups with methane, 3.7, 1.3, -1.0
CC(=O)NCC(=O)c1cccc(N(C)C)c1 + O (water) ⇌ CC(=O)O (acetic acid) + CN(C)c1cccc(C(=O)CN)c1: hydrolysis of the C(=O)-N bond, 7.0, 5.2, -3.8
CC(=O)NCC(=O)c1cccc(N(C)C)c1 + ClCl (chlorine) ⇌ CC(=O)NCC(=O)c1cccc(N(C)C)c1Cl + Cl (hydrogen chloride): chlorination of the aromatic ring, -21.4, -20.2, 14.8